## Bond dissociation enthalpies (calculated, isolated molecules, 298.15 K, from a machine-learned potential, ±2 kJ/mol)

### CSc1ccc(F)cc1

bond: radicals formed; bond dissociation enthalpy (kJ/mol)
C-S: [CH3] (methyl radical) + Fc1ccc([S])cc1; 276
C-S: C[S] + Fc1cc[c]cc1; 359
C-H: [CH2]Sc1ccc(F)cc1 + [H] (hydrogen atom); 390
C-H: CSc1[c]cc(F)cc1 + [H] (hydrogen atom); 468
C-H: CSc1c[c]c(F)cc1 + [H] (hydrogen atom); 479
C-F: CSc1cc[c]cc1 + [F] (fluorine atom); 527

### CCC=C(O)CS(C)=O

C-S: [CH2]C(O)=CCC + C[S]=O; 190
C-S: CCC=C(O)C[S]=O + [CH3] (methyl radical); 241
C-C: [CH3] (methyl radical) + [CH2]C=C(O)CS(C)=O; 305
C-H: C[CH]C=C(O)CS(C)=O + [H] (hydrogen atom); 354
O-H: CCC=C([O])CS(C)=O + [H] (hydrogen atom); 354
C-H: CCC=C(O)[CH]S(C)=O + [H] (hydrogen atom); 360
C-H: [CH2]CC=C(O)CS(C)=O + [H] (hydrogen atom); 425
C-H: [CH2]S(=O)CC(O)=CCC + [H] (hydrogen atom); 430
C-C: [CH2]C (ethyl radical) + [CH]=C(O)CS(C)=O; 436
C-C: CCC=[C]O + [CH2]S(C)=O; 445
C-H: CC[C]=C(O)CS(C)=O + [H] (hydrogen atom); 468
C-O: CCC=[C]CS(C)=O + [OH] (hydroxyl radical); 472

### CCCOC(=N)CSC

C-S: [CH2]C(=N)OCCC + C[S]; 283
C-S: CCCOC(=N)C[S] + [CH3] (methyl radical); 312
C-O: [CH2]CC + CSCC(=N)[O]; 350
C-C: CCCO[C]=N + [CH2]SC; 364
C-H: CCCOC(=N)[CH]SC + [H] (hydrogen atom); 368
C-C: [CH2]C (ethyl radical) + [CH2]OC(=N)CSC; 373
C-C: [CH3] (methyl radical) + [CH2]COC(=N)CSC; 379
C-H: [CH2]SCC(=N)OCCC + [H] (hydrogen atom); 397
C-H: CC[CH]OC(=N)CSC + [H] (hydrogen atom); 411
N-H: CCCOC(=[N])CSC + [H] (hydrogen atom); 414
C-O: CCC[O] + CSC[C]=N; 416
C-H: C[CH]COC(=N)CSC + [H] (hydrogen atom); 418
C-H: [CH2]CCOC(=N)CSC + [H] (hydrogen atom); 425

### CC(N)CCC(=O)O

C-C: [CH3] (methyl radical) + N[CH]CCC(=O)O; 344
C-C: C[CH]N + [CH2]CC(=O)O; 347
C-N: C[CH]CCC(=O)O + [NH2] (amino radical); 361
C-C: [CH2]C(C)N + [CH2]C(=O)O; 364
C-H: C[C](N)CCC(=O)O + [H] (hydrogen atom); 381
C-C: [CH2]CC(C)N + O=[C]O; 388
C-H: CC(N)C[CH]C(=O)O + [H] (hydrogen atom); 393
C-H: CC(N)[CH]CC(=O)O + [H] (hydrogen atom); 411
N-H: CC([NH])CCC(=O)O + [H] (hydrogen atom); 417
C-H: [CH2]C(N)CCC(=O)O + [H] (hydrogen atom); 425
C-O: CC(N)CC[C]=O + [OH] (hydroxyl radical); 456
O-H: CC(N)CCC([O])=O + [H] (hydrogen atom); 456

### C#CC1(C#N)CCCN1

C-H: C#CC1(C#N)CC[CH]N1 + [H] (hydrogen atom); 386
C-C: C#C[C]1CCCN1 + [C]#N; 400
N-H: C#CC1(C#N)CCC[N]1 + [H] (hydrogen atom); 403
C-H: C#CC1(C#N)C[CH]CN1 + [H] (hydrogen atom); 410
C-H: C#CC1(C#N)[CH]CCN1 + [H] (hydrogen atom); 417
C-C: [C]#C + N#C[C]1CCCN1; 426
C-H: [C]#CC1(C#N)CCCN1 + [H] (hydrogen atom); 560

### NC=CC=C[N+](=O)[O-]

C-N: [CH]=CC=CN + O=[N+][O-]; 317
N-H: [NH]C=CC=C[N+](=O)[O-] + [H] (hydrogen atom); 355
C-H: NC=C[C]=C[N+](=O)[O-] + [H] (hydrogen atom); 429
C-H: NC=[C]C=C[N+](=O)[O-] + [H] (hydrogen atom); 445
C-N: [NH2] (amino radical) + [CH]=CC=C[N+](=O)[O-]; 448
C-H: N[C]=CC=C[N+](=O)[O-] + [H] (hydrogen atom); 455
C-H: NC=CC=[C][N+](=O)[O-] + [H] (hydrogen atom); 491
C-C: [CH]=CN + [CH]=C[N+](=O)[O-]; 522